## Reaction enthalpies from bond strengths (calculated, gas phase, 298.15 K, bond dissociation enthalpies in kcal/mol, ±0.6 kcal/mol)

Cc1cccc(C(=O)NCC2CC2)c1 + OO → Cc1cccc(O)c1 + O=C(O)NCC1CC1
Broken: C-C in Cc1cccc(C(=O)NCC2CC2)c1 100.9, O-O in OO 50.1
Formed: C-O in Cc1cccc(O)c1 111.3, C-O in O=C(O)NCC1CC1 109.1
ΔH = 151.0 - 220.4 = -69.4 kcal/mol

CC(=O)C1(C)CCCC1 + OO → CO + CC(=O)C1(O)CCCC1
Broken: C-C in CC(=O)C1(C)CCCC1 76.0, O-O in OO 50.1
Formed: C-O in CO 91.8, C-O in CC(=O)C1(O)CCCC1 86.5
ΔH = 126.1 - 178.3 = -52.2 kcal/mol